## Computed isomers (gas phase, 298.15 K)

### C9H6N6O3S (±0.04 eV)

isomer: relative enthalpy (eV)
N#Cc1cc(C(=O)Nc2nnno2)cn1CSC=O: 0.000
O=[N+]([O-])c1cc(/C=C/c2nnsn2)c(/C=N/O)cn1: 3.198

### C5H9NO2 (±0.016 eV)

CC(C)C(=O)C(N)=O: 0.000
O=C1C[C@H](O)CCN1: 0.125
C/C(N)=C/CC(=O)O: 0.208
CC(=O)C(=O)CCN: 0.896
CCC(=O)C(=O)CN: 0.944
CC(=O)/N=C/CCO: 0.989
C=CCOC(=O)CN: 1.136
CC(=O)C[C@H]1N[C@H]1O: 1.712
O[C@H]1OCC[C@H]2N[C@H]21: 1.807
CN(C=O)C[C@H]1CO1: 1.824
COCC1=NOCC1: 2.945
CO[C@H]1N[C@@H]1[C@@H]1CO1: 3.429

### C13H12F3N (±0.012 eV)

N#C[C@H]1CC[C@@H](c2ccc(C(F)(F)F)cc2)C1: 0.000
N#C[C@H]1CC[C@H](c2ccc(C(F)(F)F)cc2)C1: 0.024

### C9H18OP2 (±0.01 eV)

CP(C)[C@H]1CC[C@@H](P(C)C)C1=O: 0.000
CP(C)[C@H]1CC[C@H](P(C)C)C1=O: 0.003